## Reaction enthalpies from bond strengths, computed (isolated molecules, 298.15 K, bond dissociation enthalpies in kJ/mol, ±2 kJ/mol)

CC(=O)C(O)C=CCC#N + ammonia, N → CC(=O)C(O)C=CN + acetonitrile, CC#N; broken C-C in CC(=O)C(O)C=CCC#N 399.1, N-H in ammonia, N 448.6; formed C-N in CC(=O)C(O)C=CN 435.3, C-H in acetonitrile, CC#N 403.1; ΔH 847.7 - 838.4 = 9.3 kJ/mol